**Calculated reaction enthalpies from bond strengths (gas phase, 298.15 K, bond dissociation enthalpies in kcal/mol, ±0.5 kcal/mol)**

NC(=O)c1ccnc([N+](=O)[O-])c1 + S (hydrogen sulfide) → NC(=O)c1cc(S)nc([N+](=O)[O-])c1 + [H][H] (hydrogen)
Broken: C-H in NC(=O)c1ccnc([N+](=O)[O-])c1 109.6, S-H in S (hydrogen sulfide) 90.9
Formed: C-S in NC(=O)c1cc(S)nc([N+](=O)[O-])c1 86.7, H-H in [H][H] (hydrogen) 104.1
ΔH = 200.5 - 190.8 = 9.7 kcal/mol

Fc1ccc(-c2ccno2)cc1 + F (hydrogen fluoride) → Fc1ccno1 + Fc1ccccc1 (fluorobenzene)
Broken: C-C in Fc1ccc(-c2ccno2)cc1 127.0, F-H in F (hydrogen fluoride) 136.3
Formed: C-F in Fc1ccno1 129.1, C-H in Fc1ccccc1 (fluorobenzene) 113.7
ΔH = 263.3 - 242.8 = 20.5 kcal/mol

O=C1NCC1CF + ClCl (chlorine) → O=C1NCC1(Cl)CF + Cl (hydrogen chloride)
Broken: C-H in O=C1NCC1CF 99.9, Cl-Cl in ClCl (chlorine) 57.8
Formed: C-Cl in O=C1NCC1(Cl)CF 82.6, H-Cl in Cl (hydrogen chloride) 103.0
ΔH = 157.7 - 185.6 = -27.9 kcal/mol

COC=C=CC1CCC1 + S (hydrogen sulfide) → SC=C=CC1CCC1 + CO (methanol)
Broken: C-O in COC=C=CC1CCC1 75.6, S-H in S (hydrogen sulfide) 90.9
Formed: C-S in SC=C=CC1CCC1 63.4, O-H in CO (methanol) 104.7
ΔH = 166.5 - 168.1 = -1.6 kcal/mol